## Length of the C=O bond by substituent, computed (isolated molecules)

substituent	molecule	length of the C=O bond (Å)
bromo	CC#CCC(=O)Br	1.177
fluoro	CC#CCC(=O)F	1.181
acetoxy	CC#CCC(=O)OC(C)=O	1.190
H	CC#CCC=O	1.204
acetyl	CC#CCC(=O)C(C)=O	1.206
formyl	CC#CCC(=O)C=O	1.206
acetamido	CC#CCC(=O)NC(C)=O	1.210
silyl	CC#CCC(=O)[SiH3]	1.214